Conformers of C=CC[C@@H](C=C)C[C@@H](C=C)N(C)C (calculated, gas phase, atoms numbered as in the SMILES, hydrogens last, from a machine-learned potential, ±0.1 kcal/mol):

conformer: shape, relative energy (kcal/mol)
1: C1-C2-C3-C4 120°; C2-C3-C4-C5 63°; C3-C4-C5-C6 -115°; C3-C4-C7-C8 88°; C4-C7-C8-C9 173°, 0.00
2: C1-C2-C3-C4 119°; C2-C3-C4-C5 67°; C3-C4-C5-C6 20°; C3-C4-C7-C8 -178°; C4-C7-C8-C9 -176°, 0.05
3: C1-C2-C3-C4 -125°; C2-C3-C4-C5 -71°; C3-C4-C5-C6 123°; C3-C4-C7-C8 57°; C4-C7-C8-C9 66°, 0.37
4: C1-C2-C3-C4 118°; C2-C3-C4-C5 64°; C3-C4-C5-C6 -120°; C3-C4-C7-C8 169°; C4-C7-C8-C9 144°, 1.11
5: C1-C2-C3-C4 -114°; C2-C3-C4-C5 -177°; C3-C4-C5-C6 -116°; C3-C4-C7-C8 95°; C4-C7-C8-C9 77°, 1.12